# Conformers, calculated (isolated molecules, atoms numbered as in the SMILES, hydrogens last, ±0.004 eV)

## CC(=O)Nc1cc(N(C)C)cc(CO)n1

conformer,shape,energy above the lowest (eV)
1,C1-C2-N4-C5 178°; C2-N4-C5-C6 1°; C6-C7-N8-C9 169°; C11-C12-C13-O14 177°; C12-C13-O14-H30 2°; hydrogen bond O14-H···N15 1.97 Å,0.000
2,C1-C2-N4-C5 -178°; C2-N4-C5-C6 -1°; C6-C7-N8-C9 168°; C11-C12-C13-O14 0°; C12-C13-O14-H30 180°,0.084

## CC#C[C@H](F)CC(C)C

conformer,shape,energy above the lowest (eV)
1,C3-C4-C6-C7 -60°; C4-C6-C7-C8 177°,0.000
2,C3-C4-C6-C7 178°; C4-C6-C7-C8 62°,0.000
3,C3-C4-C6-C7 48°; C4-C6-C7-C8 -174°,0.029
4,C3-C4-C6-C7 -167°; C4-C6-C7-C8 171°,0.046
5,C3-C4-C6-C7 -82°; C4-C6-C7-C8 64°,0.064

## COC(=S)Cc1ccc(F)cc1

conformer,shape,energy above the lowest (eV)
1,C1-O2-C3-S4 -2°; O2-C3-C5-C6 -79°; C3-C5-C6-C7 -78°,0.000
2,C1-O2-C3-S4 2°; O2-C3-C5-C6 79°; C3-C5-C6-C7 91°,0.000

## CC(=O)S[C@H]1C[C@H]1S(=O)(=O)c1ccc(C(=O)O)cn1

conformer,shape,energy above the lowest (eV)
1,C1-C2-S4-C5 -177°; C2-S4-C5-C6 -167°; C6-C7-S8-O9 25°; C7-S8-C11-C12 -124°; C13-C14-C15-O16 5°,0.000
2,C1-C2-S4-C5 -179°; C2-S4-C5-C6 -165°; C6-C7-S8-O9 -107°; C7-S8-C11-C12 -124°; C13-C14-C15-O16 -178°,0.030
3,C1-C2-S4-C5 -177°; C2-S4-C5-C6 85°; C6-C7-S8-O9 -110°; C7-S8-C11-C12 -134°; C13-C14-C15-O16 0°,0.112
4,C1-C2-S4-C5 -178°; C2-S4-C5-C6 81°; C6-C7-S8-O9 20°; C7-S8-C11-C12 -136°; C13-C14-C15-O16 179°,0.121
5,C1-C2-S4-C5 171°; C2-S4-C5-C6 -158°; C6-C7-S8-O9 143°; C7-S8-C11-C12 -134°; C13-C14-C15-O16 0°,0.154

## CC(=O)S[C@H]1C[C@@H]1S(=O)(=O)c1ccc(C(=O)O)cn1

conformer,shape,energy above the lowest (eV)
1,C1-C2-S4-C5 177°; C2-S4-C5-C6 -151°; C6-C7-S8-O9 -37°; C7-S8-C11-C12 122°; C13-C14-C15-O16 1°,0.000
2,C1-C2-S4-C5 -179°; C2-S4-C5-C6 -153°; C6-C7-S8-O9 95°; C7-S8-C11-C12 125°; C13-C14-C15-O16 0°,0.006
3,C1-C2-S4-C5 180°; C2-S4-C5-C6 -154°; C6-C7-S8-O9 -37°; C7-S8-C11-C12 125°; C13-C14-C15-O16 -178°,0.008
4,C1-C2-S4-C5 -176°; C2-S4-C5-C6 -132°; C6-C7-S8-O9 -23°; C7-S8-C11-C12 -102°; C13-C14-C15-O16 0°,0.042

## CC(=O)CCC(=O)C[C@H](O)CF

conformer,shape,energy above the lowest (eV)
1,C1-C2-C4-C5 166°; C2-C4-C5-C6 -61°; C4-C5-C6-O7 -19°; C5-C6-C8-C9 -91°; C6-C8-C9-O10 57°; hydrogen bond O10-H···O3 1.91 Å,0.000
2,C1-C2-C4-C5 170°; C2-C4-C5-C6 -61°; C4-C5-C6-O7 -25°; C5-C6-C8-C9 -70°; C6-C8-C9-O10 -61°; hydrogen bond O10-H···O3 1.96 Å,0.016
3,C1-C2-C4-C5 176°; C2-C4-C5-C6 -63°; C4-C5-C6-O7 -36°; C5-C6-C8-C9 -178°; C6-C8-C9-O10 -60°; hydrogen bond O10-H···O7 2.09 Å,0.035
4,C1-C2-C4-C5 -166°; C2-C4-C5-C6 66°; C4-C5-C6-O7 16°; C5-C6-C8-C9 -168°; C6-C8-C9-O10 -63°; hydrogen bond O10-H···O7 2.07 Å,0.066
5,C1-C2-C4-C5 177°; C2-C4-C5-C6 180°; C4-C5-C6-O7 2°; C5-C6-C8-C9 -170°; C6-C8-C9-O10 -63°; hydrogen bond O10-H···O7 2.08 Å,0.086